**Computed bonds broken and formed (gas phase, 298.15 K, bond dissociation enthalpies in kJ/mol, ±2 kJ/mol)**

C=CC(OC#N)OC(C)=O + [H][H] -> C=CCOC#N + CC(=O)O
Broken: C-O in C=CC(OC#N)OC(C)=O 324.5, H-H in [H][H] 435.4
Formed: C-H in C=CCOC#N 359.5, O-H in CC(=O)O 457.3
ΔH = 759.9 - 816.8 = -56.9 kJ/mol